Calculated reaction energies (gas phase, 298.15 K, ±0.03 eV)

reaction: type; heat of reaction (eV); Gibbs energy of reaction (eV)
C=Cc1ccnc(N)c1 + chlorine (ClCl) = C=Cc1cc(N)nc(Cl)c1 + hydrogen chloride (Cl): chlorination of the aromatic ring; -1.349; -1.328
C=Cc1ccnc(N)c1 + hydrogen ([H][H]) = CCc1ccnc(N)c1: hydrogenation of the C=C bond; -1.239; -0.868
C=Cc1ccnc(N)c1 + water (O) = CC(O)c1ccnc(N)c1: addition of water to the C=C bond; -0.433; 0.056
C=Cc1ccnc(N)c1 + nitric acid (O[N+](=O)[O-]) = C=Cc1cc(N)nc([N+](=O)[O-])c1 + water (O): nitration of the aromatic ring with nitric acid; -1.272; -1.215